Vibrations (computed, isolated molecules, harmonic)

C=C[C@H](C)N/C=C\SC, C7H13NS:

Harmonic vibrations (cm^-1): 38, 52, 82, 122, 131, 173, 212, 241, 264, 302, 351, 424, 495, 565, 625, 666, 695, 728, 743, 789, 850, 940, 942, 960, 973, 994, 1018, 1038, 1082, 1109, 1155, 1221, 1289, 1315, 1331, 1347, 1353, 1387, 1412, 1453, 1471, 1474, 1489, 1501, 1507, 1676, 1692, 3025, 3041, 3045, 3118, 3135, 3136, 3140, 3144, 3152, 3164, 3192, 3240, 3522
Zero-point energy: 494.8 kJ/mol
Entropy at 298.15 K (vibrations below 60 cm^-1 counted as 60): 440.4 J/(mol K)
Rotational constants (GHz): 2.392, 0.719, 0.644

O=C[C@H]1O[C@H]1F, C3H3FO2:

Harmonic vibrations (cm^-1): 97, 219, 299, 464, 534, 567, 808, 912, 987, 1084, 1102, 1163, 1182, 1266, 1348, 1406, 1463, 1780, 2995, 3180, 3193
Zero-point energy: 155.8 kJ/mol
Entropy at 298.15 K (vibrations below 60 cm^-1 counted as 60): 315.1 J/(mol K)
Rotational constants (GHz): 7.810, 2.595, 2.176